Bond lengths and angles (calculated, gas phase, atoms numbered as in the SMILES, hydrogens last)

CS(=O)(=O)[C@@H]1CC[C@H]1CCO:

bond     length (Å)
C1-S2    1.767
S2=O3    1.443
S2=O4    1.434
S2-C5    1.771
C5-C6    1.541
C6-C7    1.545
C7-C8    1.548
C8-C9    1.514
C9-C10   1.522
C10-O11  1.419
C8-C5    1.551

angle     value (degrees)
C1-S2-O3  106.7
C1-S2-O4  108.2
C1-S2-C5  105.7
O3-S2-O4  119.1
O3-S2-C5  108.6
O4-S2-C5  107.8
S2-C5-C6  117.8
S2-C5-C8  121.0
C6-C5-C8  89.4
C5-C6-C7  87.9
C6-C7-C8  89.4
C7-C8-C9  118.8
C7-C8-C5  87.4
C9-C8-C5  119.6

CS(=O)(=O)[C@@H]1CC[C@@H]1CCl:

bond     length (Å)
C1-S2    1.763
S2=O3    1.434
S2=O4    1.439
S2-C5    1.779
C5-C6    1.552
C6-C7    1.543
C7-C8    1.545
C8-C9    1.505
C9-Cl10  1.795
C8-C5    1.557

angle     value (degrees)
C1-S2-O3  107.5
C1-S2-O4  108.3
C1-S2-C5  105.3
O3-S2-O4  119.4
O3-S2-C5  106.7
O4-S2-C5  108.7
S2-C5-C6  108.5
S2-C5-C8  118.6
C6-C5-C8  87.9
C5-C6-C7  89.2
C6-C7-C8  88.6
C7-C8-C9  117.4
C7-C8-C5  88.9
C9-C8-C5  123.4

CS(=O)(=O)[C@@H]1CC[C@@H]1Cl:

bond    length (Å)
C1-S2   1.763
S2=O3   1.435
S2=O4   1.434
S2-C5   1.781
C5-C6   1.554
C6-C7   1.547
C7-C8   1.530
C8-Cl9  1.775
C8-C5   1.544

angle      value (degrees)
C1-S2-O3   107.8
C1-S2-O4   108.8
C1-S2-C5   104.9
O3-S2-O4   119.7
O3-S2-C5   105.7
O4-S2-C5   109.0
S2-C5-C6   108.5
S2-C5-C8   119.1
C6-C5-C8   86.8
C5-C6-C7   89.1
C6-C7-C8   87.6
C7-C8-Cl9  118.9
C7-C8-C5   90.1
Cl9-C8-C5  121.5

CS(=O)(=O)[C@@H]1CC[C@H]1Cl:

bond    length (Å)
C1-S2   1.764
S2=O3   1.436
S2=O4   1.433
S2-C5   1.770
C5-C6   1.546
C6-C7   1.548
C7-C8   1.533
C8-Cl9  1.773
C8-C5   1.533

angle      value (degrees)
C1-S2-O3   108.1
C1-S2-O4   108.7
C1-S2-C5   103.5
O3-S2-O4   120.0
O3-S2-C5   107.5
O4-S2-C5   107.8
S2-C5-C6   115.5
S2-C5-C8   117.6
C6-C5-C8   87.7
C5-C6-C7   87.8
C6-C7-C8   87.7
C7-C8-Cl9  118.8
C7-C8-C5   88.8
Cl9-C8-C5  117.4

CS(=O)(=O)[C@@H]1CC[C@@H]1F:

bond   length (Å)
C1-S2  1.763
S2=O3  1.434
S2=O4  1.434
S2-C5  1.780
C5-C6  1.554
C6-C7  1.549
C7-C8  1.525
C8-F9  1.377
C8-C5  1.540

angle     value (degrees)
C1-S2-O3  108.2
C1-S2-O4  108.5
C1-S2-C5  104.3
O3-S2-O4  119.6
O3-S2-C5  106.2
O4-S2-C5  109.0
S2-C5-C6  109.4
S2-C5-C8  117.0
C6-C5-C8  86.9
C5-C6-C7  89.0
C6-C7-C8  87.6
C7-C8-F9  117.9
C7-C8-C5  90.4
F9-C8-C5  118.0

CS(=O)(=O)[C@@H]1CC[C@@H]1c1ccc(C#N)cc1:

bond     length (Å)
C1-S2    1.765
S2=O3    1.437
S2=O4    1.434
S2-C5    1.777
C5-C6    1.551
C6-C7    1.544
C7-C8    1.544
C8-C9    1.500
C9:C10   1.398
C10:C11  1.386
C11:C12  1.396
C12-C13  1.434
C13#N14  1.158
C12:C15  1.395
C15:C16  1.388
C8-C5    1.565
C16:C9   1.395

angle     value (degrees)
C1-S2-O3  108.3
C1-S2-O4  107.7
C1-S2-C5  105.1
O3-S2-O4  119.5
O3-S2-C5  108.8
O4-S2-C5  106.5
S2-C5-C6  109.1
S2-C5-C8  118.2
C6-C5-C8  87.8
C5-C6-C7  89.0
C6-C7-C8  88.8
C7-C8-C9  122.7
C7-C8-C5  88.5
C9-C8-C5  122.1